Tautomeric equilibria (calculated, gas phase, 298.15 K, ±2 kJ/mol):

{"tautomer_a": "COC1CCCC(C(=O)OO)C1", "tautomer_b": "COC1CCCC(=C(O)OO)C1", "delta_h_a_to_b_kj_per_mol": 110, "delta_g_a_to_b_kj_per_mol": 106, "b_at_equilibrium": "<1"}
{"tautomer_a": "COC1CCCC(C(C)=O)C1", "tautomer_b": "C=C(O)C1CCCC(OC)C1", "delta_h_a_to_b_kj_per_mol": 50, "delta_g_a_to_b_kj_per_mol": 51, "b_at_equilibrium": "<1"}
{"tautomer_a": "COC1CCCC(C(C)=O)C1", "tautomer_b": "COC1CCCC(=C(C)O)C1", "delta_h_a_to_b_kj_per_mol": 49, "delta_g_a_to_b_kj_per_mol": 50, "b_at_equilibrium": "<1"}
{"tautomer_a": "COC1CCCC(C=O)C1", "tautomer_b": "COC1CCCC(=CO)C1", "delta_h_a_to_b_kj_per_mol": 33, "delta_g_a_to_b_kj_per_mol": 30, "b_at_equilibrium": "<1"}
{"tautomer_a": "COC1CCCC(OC(C)=O)C1", "tautomer_b": "C=C(O)OC1CCCC(OC)C1", "delta_h_a_to_b_kj_per_mol": 109, "delta_g_a_to_b_kj_per_mol": 116, "b_at_equilibrium": "<1"}
{"tautomer_a": "COC1CCCC([N+](=O)[O-])C1", "tautomer_b": "COC1CCCC(=[N+]([O-])O)C1", "delta_h_a_to_b_kj_per_mol": 49, "delta_g_a_to_b_kj_per_mol": 50, "b_at_equilibrium": "<1"}
{"tautomer_a": "CS(=O)(=O)C1CCCC(C(=O)N=[N+]=[N-])C1", "tautomer_b": "CS(=O)(=O)C1CCCC(=C(O)N=[N+]=[N-])C1", "delta_h_a_to_b_kj_per_mol": 73, "delta_g_a_to_b_kj_per_mol": 77, "b_at_equilibrium": "<1"}
{"tautomer_a": "CS(=O)(=O)C1CCCC(C(=O)O)C1", "tautomer_b": "CS(=O)(=O)C1CCCC(=C(O)O)C1", "delta_h_a_to_b_kj_per_mol": 97, "delta_g_a_to_b_kj_per_mol": 101, "b_at_equilibrium": "<1"}
{"tautomer_a": "CS(=O)(=O)C1CCCC(C(N)=O)C1", "tautomer_b": "CS(=O)(=O)C1CCCC(=C(N)O)C1", "delta_h_a_to_b_kj_per_mol": 99, "delta_g_a_to_b_kj_per_mol": 99, "b_at_equilibrium": "<1"}
{"tautomer_a": "CS(=O)(=O)C1CCCC(C(N)=O)C1", "tautomer_b": "CS(=O)(=O)C1CCCC(C(=N)O)C1", "delta_h_a_to_b_kj_per_mol": 53, "delta_g_a_to_b_kj_per_mol": 55, "b_at_equilibrium": "<1"}